Computed effects of one substituent (gas phase, 298.15 K, machine-learned potential, ±0.5 kcal/mol)

**Bond dissociation enthalpy**

substituent: molecule, product, bond dissociation enthalpy (kcal/mol)
- carbamoyl: NC(=O)CNS(=O)(=O)CC1CC1, [NH]CC(N)=O + O=[S](=O)CC1CC1, 72.9
- isopropyl: CC(C)CNS(=O)(=O)CC1CC1, CC(C)C[NH] + O=[S](=O)CC1CC1, 74.5
- methylsulfonyl: CS(=O)(=O)CNS(=O)(=O)CC1CC1, CS(=O)(=O)C[NH] + O=[S](=O)CC1CC1, 75.7
- acetoxy: CC(=O)OCNS(=O)(=O)CC1CC1, CC(=O)OC[NH] + O=[S](=O)CC1CC1, 76.5
- acetamido: CC(=O)NCNS(=O)(=O)CC1CC1, CC(=O)NC[NH] + O=[S](=O)CC1CC1, 78.0

- carbamoyl: C=CCCC(=O)OC(C=C)C(N)=O, C=CCCC([O])=O + C=C[CH]C(N)=O, 71.5
- chloromethyl: C=CCCC(=O)OC(C=C)CCl, C=CCCC([O])=O + C=C[CH]CCl, 75.4
- 2-oxopropyl: C=CCCC(=O)OC(C=C)CC(C)=O, C=CCCC([O])=O + C=C[CH]CC(C)=O, 75.6
- ethyl: C=CCCC(=O)OC(C=C)CC, C=CCCC([O])=O + C=C[CH]CC, 76.3
- cyanomethyl: C=CCCC(=O)OC(C=C)CC#N, C=CCCC([O])=O + C=C[CH]CC#N, 76.8

**Deprotonation enthalpy**

substituent: molecule, product, deprotonation enthalpy (kcal/mol)
- 4-(trifluoromethyl)phenyl: OC(S)c1ccc(C(F)(F)F)cc1, OC([S-])c1ccc(C(F)(F)F)cc1, 334.2
- difluoromethyl: OC(S)C(F)F, OC([S-])C(F)F, 334.6
- 4-fluorophenyl: OC(S)c1ccc(F)cc1, OC([S-])c1ccc(F)cc1, 338.3
- benzyl: OC(S)Cc1ccccc1, OC([S-])Cc1ccccc1, 342.2
- H: OCS, OC[S-], 346.9